Bond lengths and angles (computed, isolated molecules, atoms numbered as in the SMILES, hydrogens last)

C=CC(C=C)S/C=C/c1ccccc1

bond: length (Å)
C1=C2: 1.332
C2-C3: 1.500
C3-C4: 1.494
C4=C5: 1.331
C3-S6: 1.837
S6-C7: 1.746
C7=C8: 1.341
C8-C9: 1.465
C9:C10: 1.400
C10:C11: 1.388
C11:C12: 1.392
C12:C13: 1.390
C13:C14: 1.390
C14:C9: 1.398

angle: value (degrees)
C1-C2-C3: 125.1
C2-C3-C4: 115.1
C2-C3-S6: 109.8
C4-C3-S6: 110.4
C3-C4-C5: 123.6
C3-S6-C7: 100.3
S6-C7-C8: 122.1
C7-C8-C9: 125.0
C8-C9-C10: 122.7
C8-C9-C14: 119.0
C10-C9-C14: 118.4
C9-C10-C11: 120.7
C10-C11-C12: 120.4
C11-C12-C13: 119.5

C=CC(C=C)S/C=C\c1ccccc1

bond: length (Å)
C1=C2: 1.332
C2-C3: 1.502
C3-C4: 1.490
C4=C5: 1.333
C3-S6: 1.837
S6-C7: 1.746
C7=C8: 1.344
C8-C9: 1.463
C9:C10: 1.400
C10:C11: 1.390
C11:C12: 1.390
C12:C13: 1.392
C13:C14: 1.387
C14:C9: 1.401

angle: value (degrees)
C1-C2-C3: 125.0
C2-C3-C4: 114.7
C2-C3-S6: 105.8
C4-C3-S6: 110.5
C3-C4-C5: 123.5
C3-S6-C7: 99.3
S6-C7-C8: 127.4
C7-C8-C9: 129.1
C8-C9-C10: 123.5
C8-C9-C14: 118.3
C10-C9-C14: 118.2
C9-C10-C11: 120.6
C10-C11-C12: 120.5
C11-C12-C13: 119.5

CSCOCC1CCC1

bond: length (Å)
C1-S2: 1.801
S2-C3: 1.809
C3-O4: 1.399
O4-C5: 1.420
C5-C6: 1.506
C6-C7: 1.546
C7-C8: 1.545
C8-C9: 1.545
C9-C6: 1.546

angle: value (degrees)
C1-S2-C3: 98.1
S2-C3-O4: 114.9
C3-O4-C5: 113.4
O4-C5-C6: 108.9
C5-C6-C7: 119.1
C5-C6-C9: 119.3
C7-C6-C9: 88.3
C6-C7-C8: 88.2
C7-C8-C9: 88.4
C8-C9-C6: 88.2

CS(=O)(=O)[C@@H]1C[C@@H](O[C@H](Br)/C=N/c2ccnnc2)N1/C=C/N

bond: length (Å)
C1-S2: 1.768
S2=O3: 1.436
S2=O4: 1.435
S2-C5: 1.804
C5-C6: 1.543
C6-C7: 1.542
C7-O8: 1.419
O8-C9: 1.373
C9-Br10: 1.997
C9-C11: 1.490
C11=N12: 1.269
N12-C13: 1.404
C13:C14: 1.380
C14:C15: 1.390
C15:N16: 1.332
N16:N17: 1.332
N17:C18: 1.328
C7-N19: 1.446
N19-C20: 1.412
C20=C21: 1.335
C21-N22: 1.403
N19-C5: 1.455
C18:C13: 1.400

angle: value (degrees)
C1-S2-O3: 108.6
C1-S2-O4: 107.9
C1-S2-C5: 103.1
O3-S2-O4: 120.2
O3-S2-C5: 107.8
O4-S2-C5: 107.9
S2-C5-C6: 112.4
S2-C5-N19: 112.8
C6-C5-N19: 88.6
C5-C6-C7: 85.7
C6-C7-O8: 121.1
C6-C7-N19: 89.0
O8-C7-N19: 115.3
C7-O8-C9: 117.1

CS(=O)(=O)[C@@H]1C[C@H](O[C@@H](Br)/C=N/c2ccnnc2)N1/C=C/N

bond: length (Å)
C1-S2: 1.764
S2=O3: 1.438
S2=O4: 1.434
S2-C5: 1.794
C5-C6: 1.540
C6-C7: 1.544
C7-O8: 1.405
O8-C9: 1.368
C9-Br10: 1.992
C9-C11: 1.494
C11=N12: 1.269
N12-C13: 1.402
C13:C14: 1.380
C14:C15: 1.393
C15:N16: 1.329
N16:N17: 1.336
N17:C18: 1.325
C7-N19: 1.461
N19-C20: 1.415
C20=C21: 1.340
C21-N22: 1.382
N19-C5: 1.456
C18:C13: 1.400

angle: value (degrees)
C1-S2-O3: 107.9
C1-S2-O4: 109.2
C1-S2-C5: 103.4
O3-S2-O4: 119.9
O3-S2-C5: 107.7
O4-S2-C5: 107.5
S2-C5-C6: 113.2
S2-C5-N19: 113.4
C6-C5-N19: 90.0
C5-C6-C7: 85.7
C6-C7-O8: 121.1
C6-C7-N19: 89.7
O8-C7-N19: 114.4
C7-O8-C9: 115.6

CS(=O)(=O)[C@@H]1C[C@H](O[C@@H](Br)/C=N\c2ccnnc2)N1/C=C/N

bond: length (Å)
C1-S2: 1.764
S2=O3: 1.438
S2=O4: 1.436
S2-C5: 1.799
C5-C6: 1.539
C6-C7: 1.547
C7-O8: 1.418
O8-C9: 1.382
C9-Br10: 1.982
C9-C11: 1.515
C11=N12: 1.269
N12-C13: 1.402
C13:C14: 1.379
C14:C15: 1.395
C15:N16: 1.330
N16:N17: 1.337
N17:C18: 1.323
C7-N19: 1.444
N19-C20: 1.411
C20=C21: 1.336
C21-N22: 1.400
N19-C5: 1.449
C18:C13: 1.403

angle: value (degrees)
C1-S2-O3: 108.2
C1-S2-O4: 109.0
C1-S2-C5: 103.8
O3-S2-O4: 119.4
O3-S2-C5: 108.1
O4-S2-C5: 107.2
S2-C5-C6: 117.1
S2-C5-N19: 108.6
C6-C5-N19: 89.5
C5-C6-C7: 85.8
C6-C7-O8: 121.1
C6-C7-N19: 89.4
O8-C7-N19: 115.1
C7-O8-C9: 115.5